## Bond dissociation enthalpies (calculated, isolated molecules, 298.15 K, ±3 kJ/mol)

### C=Cc1cccc(S(=O)(=O)NCC(C)C)c1

bond	radicals formed	bond dissociation enthalpy (kJ/mol)
C-C	vinyl radical, [CH]=C + CC(C)CNS(=O)(=O)c1c[c]ccc1	487
C-H	C=Cc1cc[c]c(S(=O)(=O)NCC(C)C)c1 + hydrogen atom, [H]	479
C-H	C=Cc1[c]c(S(=O)(=O)NCC(C)C)ccc1 + hydrogen atom, [H]	475
C-H	C=Cc1c[c]cc(S(=O)(=O)NCC(C)C)c1 + hydrogen atom, [H]	473
C-H	C=Cc1[c]ccc(S(=O)(=O)NCC(C)C)c1 + hydrogen atom, [H]	471
C-H	[CH]=Cc1cccc(S(=O)(=O)NCC(C)C)c1 + hydrogen atom, [H]	465
C-H	C=[C]c1cccc(S(=O)(=O)NCC(C)C)c1 + hydrogen atom, [H]	435
N-H	C=Cc1cccc(S(=O)(=O)[N]CC(C)C)c1 + hydrogen atom, [H]	428
C-H	[CH2]C(C)CNS(=O)(=O)c1cccc(C=C)c1 + hydrogen atom, [H]	427
C-H	C=Cc1cccc(S(=O)(=O)NC[C](C)C)c1 + hydrogen atom, [H]	407
C-H	C=Cc1cccc(S(=O)(=O)N[CH]C(C)C)c1 + hydrogen atom, [H]	397
C-N	C=Cc1cccc(S([NH])(=O)=O)c1 + [CH2]C(C)C	389
C-C	C=Cc1cccc(S(=O)(=O)NC[CH]C)c1 + methyl radical, [CH3]	373
C-S	C=Cc1c[c]ccc1 + CC(C)CN[S](=O)=O	355
C-C	[CH2]NS(=O)(=O)c1cccc(C=C)c1 + isopropyl radical, C[CH]C	353
N-S	C=Cc1cccc([S](=O)=O)c1 + CC(C)C[NH]	312

### C=Cc1cccc(S(=O)(=O)NCC(N)=O)c1

bond	radicals formed	bond dissociation enthalpy (kJ/mol)
C-C	vinyl radical, [CH]=C + NC(=O)CNS(=O)(=O)c1c[c]ccc1	488
C-H	C=Cc1cc[c]c(S(=O)(=O)NCC(N)=O)c1 + hydrogen atom, [H]	482
C-H	C=Cc1[c]c(S(=O)(=O)NCC(N)=O)ccc1 + hydrogen atom, [H]	474
C-H	C=Cc1[c]ccc(S(=O)(=O)NCC(N)=O)c1 + hydrogen atom, [H]	473
C-H	C=Cc1c[c]cc(S(=O)(=O)NCC(N)=O)c1 + hydrogen atom, [H]	473
N-H	C=Cc1cccc(S(=O)(=O)NCC([NH])=O)c1 + hydrogen atom, [H]	471
C-H	[CH]=Cc1cccc(S(=O)(=O)NCC(N)=O)c1 + hydrogen atom, [H]	465
C-H	C=[C]c1cccc(S(=O)(=O)NCC(N)=O)c1 + hydrogen atom, [H]	435
N-H	C=Cc1cccc(S(=O)(=O)[N]CC(N)=O)c1 + hydrogen atom, [H]	428
C-N	C=Cc1cccc(S(=O)(=O)NC[C]=O)c1 + amino radical, [NH2]	422
C-N	C=Cc1cccc(S([NH])(=O)=O)c1 + [CH2]C(N)=O	375
C-H	C=Cc1cccc(S(=O)(=O)N[CH]C(N)=O)c1 + hydrogen atom, [H]	362
C-S	C=Cc1c[c]ccc1 + NC(=O)CN[S](=O)=O	359
C-C	[CH2]NS(=O)(=O)c1cccc(C=C)c1 + N[C]=O	350
N-S	C=Cc1cccc([S](=O)=O)c1 + [NH]CC(N)=O	306

### C=Cc1cccc(S(=O)(=O)NCC)c1

bond	radicals formed	bond dissociation enthalpy (kJ/mol)
C-C	vinyl radical, [CH]=C + CCNS(=O)(=O)c1c[c]ccc1	487
C-H	C=Cc1cc[c]c(S(=O)(=O)NCC)c1 + hydrogen atom, [H]	480
C-H	C=Cc1[c]c(S(=O)(=O)NCC)ccc1 + hydrogen atom, [H]	476
C-H	C=Cc1[c]ccc(S(=O)(=O)NCC)c1 + hydrogen atom, [H]	474
C-H	C=Cc1c[c]cc(S(=O)(=O)NCC)c1 + hydrogen atom, [H]	473
C-H	[CH]=Cc1cccc(S(=O)(=O)NCC)c1 + hydrogen atom, [H]	465
C-H	C=[C]c1cccc(S(=O)(=O)NCC)c1 + hydrogen atom, [H]	433
N-H	C=Cc1cccc(S(=O)(=O)[N]CC)c1 + hydrogen atom, [H]	430
C-H	[CH2]CNS(=O)(=O)c1cccc(C=C)c1 + hydrogen atom, [H]	428
C-H	C=Cc1cccc(S(=O)(=O)N[CH]C)c1 + hydrogen atom, [H]	396
C-N	C=Cc1cccc(S([NH])(=O)=O)c1 + ethyl radical, [CH2]C	385
C-C	[CH2]NS(=O)(=O)c1cccc(C=C)c1 + methyl radical, [CH3]	359
C-S	C=Cc1c[c]ccc1 + CCN[S](=O)=O	355
N-S	C=Cc1cccc([S](=O)=O)c1 + CC[NH]	312

### C=Cc1cccc(S(=O)(=O)NCC=O)c1

bond	radicals formed	bond dissociation enthalpy (kJ/mol)
C-C	vinyl radical, [CH]=C + O=CCNS(=O)(=O)c1c[c]ccc1	488
C-H	C=Cc1cc[c]c(S(=O)(=O)NCC=O)c1 + hydrogen atom, [H]	481
C-H	C=Cc1[c]c(S(=O)(=O)NCC=O)ccc1 + hydrogen atom, [H]	475
C-H	C=Cc1[c]ccc(S(=O)(=O)NCC=O)c1 + hydrogen atom, [H]	474
C-H	C=Cc1c[c]cc(S(=O)(=O)NCC=O)c1 + hydrogen atom, [H]	474
C-H	[CH]=Cc1cccc(S(=O)(=O)NCC=O)c1 + hydrogen atom, [H]	465
N-H	C=Cc1cccc(S(=O)(=O)[N]CC=O)c1 + hydrogen atom, [H]	439
C-H	C=[C]c1cccc(S(=O)(=O)NCC=O)c1 + hydrogen atom, [H]	433
C-H	C=Cc1cccc(S(=O)(=O)NC[C]=O)c1 + hydrogen atom, [H]	378
C-S	C=Cc1c[c]ccc1 + O=CCN[S](=O)=O	359
C-N	C=Cc1cccc(S([NH])(=O)=O)c1 + [CH2]C=O	354
C-H	C=Cc1cccc(S(=O)(=O)N[CH]C=O)c1 + hydrogen atom, [H]	338
C-C	[CH2]NS(=O)(=O)c1cccc(C=C)c1 + formyl radical, [CH]=O	329
N-S	C=Cc1cccc([S](=O)=O)c1 + [NH]CC=O	311